**Enthalpies of isomers (calculated, gas phase, 298.15 K)**

C7H12BN3O5 (±0.03 eV):

isomer	ΔH relative to the lowest isomer listed (eV)
NC(=O)[C@@H]1CC[C@@]1(C(N)=O)C(=O)NB(O)O	0.000
CCOCc1nn[nH]c1C(=O)OB(O)OC	2.723

C9H8O2 (±0.009 eV):

isomer	ΔH relative to the lowest isomer listed (eV)
C=C(/C=C/C=O)c1ccco1	0.000
C=C(/C=C\C=O)c1ccco1	0.098